**Electron affinities of radicals (computed, isolated molecules, 298.15 K, from a machine-learned potential, ±2 kJ/mol)**

radical                  anion                     electron affinity (kJ/mol)
O=C([CH]C1CCC1)C=CC(F)F  O=C(C=CC(F)F)[CH-]C1CCC1  233